**Conformers (computed, gas phase, atoms numbered as in the SMILES, hydrogens last, ±0.4 kJ/mol)**

COC(=O)[C@@H]1CCC[C@@H](NC(=O)c2ccccc2)[C@@H](Cl)N1:

conformer: shape | ΔE (kJ/mol)
- 1: C1-O2-C3-O4 0°; O2-C3-C5-C6 -54°; C8-C9-N10-C11 -82°; C9-N10-C11-O12 -5°; N10-C11-C13-C14 161°; hydrogen bond N21-H···O4 2.12 Å | 0.0
- 2: C1-O2-C3-O4 1°; O2-C3-C5-C6 -43°; C8-C9-N10-C11 -153°; C9-N10-C11-O12 6°; N10-C11-C13-C14 27° | 12.3
- 3: C1-O2-C3-O4 1°; O2-C3-C5-C6 162°; C8-C9-N10-C11 -155°; C9-N10-C11-O12 5°; N10-C11-C13-C14 28° | 14.0
- 4: C1-O2-C3-O4 0°; O2-C3-C5-C6 109°; C8-C9-N10-C11 -156°; C9-N10-C11-O12 5°; N10-C11-C13-C14 162° | 19.6
- 5: C1-O2-C3-O4 0°; O2-C3-C5-C6 -67°; C8-C9-N10-C11 -153°; C9-N10-C11-O12 6°; N10-C11-C13-C14 -154°; hydrogen bond N21-H···O4 2.12 Å | 25.7

COC(=O)[C@@H]1CCC[C@H](NC(=O)c2ccccc2)[C@@H](Cl)N1:

- 1: C1-O2-C3-O4 0°; O2-C3-C5-C6 -61°; C8-C9-N10-C11 76°; C9-N10-C11-O12 -9°; N10-C11-C13-C14 20°; hydrogen bond N21-H···O4 2.13 Å | 0.0
- 2: C1-O2-C3-O4 1°; O2-C3-C5-C6 -60°; C8-C9-N10-C11 78°; C9-N10-C11-O12 -6°; N10-C11-C13-C14 -29°; hydrogen bond N21-H···O4 2.13 Å | 1.8
- 3: C1-O2-C3-O4 1°; O2-C3-C5-C6 -51°; C8-C9-N10-C11 154°; C9-N10-C11-O12 -3°; N10-C11-C13-C14 -27°; hydrogen bond N21-H···O4 2.13 Å | 5.2
- 4: C1-O2-C3-O4 0°; O2-C3-C5-C6 129°; C8-C9-N10-C11 -62°; C9-N10-C11-O12 6°; N10-C11-C13-C14 159° | 8.2
- 5: C1-O2-C3-O4 0°; O2-C3-C5-C6 -54°; C8-C9-N10-C11 79°; C9-N10-C11-O12 -8°; N10-C11-C13-C14 21° | 14.9

COC(=O)[C@@H]1CCC[C@@H](NO)C[C@@H]([P@@](C)C[N+](=O)[O-])C1:

- 1: C1-O2-C3-O4 1°; O2-C3-C5-C6 -159°; C8-C9-N10-O11 -162°; C9-N10-O11-H33 -130°; C12-C13-P14-C15 -174° | 0.0
- 2: C1-O2-C3-O4 1°; O2-C3-C5-C6 -152°; C8-C9-N10-O11 58°; C9-N10-O11-H33 129°; C12-C13-P14-C15 -172° | 11.2
- 3: C1-O2-C3-O4 0°; O2-C3-C5-C6 2°; C8-C9-N10-O11 177°; C9-N10-O11-H33 116°; C12-C13-P14-C15 -174° | 13.4
- 4: C1-O2-C3-O4 1°; O2-C3-C5-C6 -148°; C8-C9-N10-O11 -177°; C9-N10-O11-H33 127°; C12-C13-P14-C15 -171° | 14.8
- 5: C1-O2-C3-O4 1°; O2-C3-C5-C6 -153°; C8-C9-N10-O11 76°; C9-N10-O11-H33 -126°; C12-C13-P14-C15 -175° | 16.7